Reaction enthalpies from bond strengths, calculated (isolated molecules, 298.15 K, bond dissociation enthalpies in kcal/mol, ±0.5 kcal/mol)

C=C(O)CP(C)C + hydrogen fluoride, F -> C=C(O)CF + CPC; broken C-P in C=C(O)CP(C)C 61.4, F-H in hydrogen fluoride, F 136.3; formed C-F in C=C(O)CF 98.5, P-H in CPC 80.1; ΔH 197.7 - 178.6 = 19.1 kcal/mol